Stool cut from diamond, C12H18, heated, 1.5 ps at each temperature, computed

| temperature (K) | bonds left from before heating | pieces | outcome |
| --- | --- | --- | --- |
| 300 | 100% | 1 | bends but holds |
| 700 | 100% | 1 | bends but holds |
| 1100 | 100% | 1 | bends but holds |
| 1600 | 100% | 1 | bends but holds |
| 2200 | 100% | 1 | bends but holds |